Calculated tautomeric equilibria (isolated molecules, 298.15 K, from a machine-learned potential, ±0.5 kcal/mol):

tautomer A	tautomer B	ΔH (A to B) (kcal/mol)	ΔG (A to B) (kcal/mol)
CC(C)C1CCCCC1C=O	CC(C)C1CCCCC1=CO	7.4	7.9
CC(C)C1CCCCC1[N+](=O)[O-]	CC(C)C1CCCCC1=[N+]([O-])O	15.1	15.2
CC1CCCCC1C(=O)O	CC1CCCCC1=C(O)O	27.5	26.9
CCC1CCCCC1C(=O)OC	CCC1CCCCC1=C(O)OC	31.2	31.3
CCC1CCCCC1C=O	CCC1CCCCC1=CO	8.1	8.5
CCC1CCCCC1NC(C)=O	CCC1CCCCC1N=C(C)O	12.9	13.6
CCC1CCCCC1NC(C)=O	C=C(O)NC1CCCCC1CC	25.0	25.7
CCC1CCCCC1OC(C)=O	C=C(O)OC1CCCCC1CC	26.4	27.4
CN(C)C1CCCCC1C(N)=O	CN(C)C1CCCCC1=C(N)O	20.2	20.7
CN(C)C1CCCCC1C(N)=O	CN(C)C1CCCCC1C(=N)O	10.1	10.5